## Geometry (computed, gas phase, Å, at the energy minimum)

23
C7H14N2
N -1.1018 -1.4032 -0.8176
H -2.0134 1.0453 0.0175
H 0.3490 -2.9412 -1.1867
C 1.1847 0.8388 0.9935
H -0.5451 -0.3359 1.4266
H 0.9513 -2.2393 1.5278
H 1.8225 -1.6966 0.0975
C 0.8388 -1.7382 0.5685
H -1.6374 1.2990 -1.6890
H 0.4761 2.4109 -1.1345
C 0.2658 -0.3302 0.6898
H -0.8200 3.2200 -0.2742
H 0.4332 -0.0505 -1.4126
H -0.7300 -3.2289 0.1765
N 0.4738 2.1165 0.9145
H 1.6324 0.7556 1.9840
C -0.3808 -0.1469 -0.6706
H -1.3955 -1.5650 -1.7710
C -0.2623 2.2865 -0.3375
H -0.1756 2.1761 1.6891
C -0.1727 -2.4592 -0.3557
H 2.0039 0.8615 0.2683
C -1.1970 1.1248 -0.7043

Structure: C1C[C@@H]2NCC[C@H]2CN1